Calculated bond dissociation enthalpy by substituent (gas phase, 298.15 K, ±1.9 kJ/mol)

substituent: molecule; product; bond dissociation enthalpy (kJ/mol)
nitro: O=CCOC[N+](=O)[O-]; O=C[CH]OC[N+](=O)[O-] + [H]; 358.4
trifluoromethyl: O=CCOCC(F)(F)F; O=C[CH]OCC(F)(F)F + [H]; 356.2
methoxy: COCOCC=O; COCO[CH]C=O + [H]; 350.2
propargyl: C#CCCOCC=O; C#CCCO[CH]C=O + [H]; 351.1
methoxycarbonyl: COC(=O)COCC=O; COC(=O)CO[CH]C=O + [H]; 353.2
tert-butyl: CC(C)(C)COCC=O; CC(C)(C)CO[CH]C=O + [H]; 345.5
mercapto: O=CCOCS; O=C[CH]OCS + [H]; 349.2
carboxy: O=CCOCC(=O)O; O=C[CH]OCC(=O)O + [H]; 354.2

acetoxy: CC(=O)Oc1cccc(C(=O)CBr)c1; CC(=O)Oc1cccc([C]=O)c1 + [CH2]Br; 342.3
cyano: N#Cc1cccc(C(=O)CBr)c1; N#Cc1cccc([C]=O)c1 + [CH2]Br; 342.5
acetamido: CC(=O)Nc1cccc(C(=O)CBr)c1; CC(=O)Nc1cccc([C]=O)c1 + [CH2]Br; 341.7
dimethylamino: CN(C)c1cccc(C(=O)CBr)c1; CN(C)c1cccc([C]=O)c1 + [CH2]Br; 340.4
methoxy: COc1cccc(C(=O)CBr)c1; COc1cccc([C]=O)c1 + [CH2]Br; 340.7
phenyl: O=C(CBr)c1cccc(-c2ccccc2)c1; O=[C]c1cccc(-c2ccccc2)c1 + [CH2]Br; 341.6
hydroxy: O=C(CBr)c1cccc(O)c1; O=[C]c1cccc(O)c1 + [CH2]Br; 341.2
fluoro: O=C(CBr)c1cccc(F)c1; O=[C]c1cccc(F)c1 + [CH2]Br; 341.1

H: CC(=O)OC(C)CBr; CC(=O)O[CH]CBr + [CH3]; 362.2
4-nitrophenyl: CC(CBr)OC(=O)Cc1ccc([N+](=O)[O-])cc1; [CH3] + O=C(Cc1ccc([N+](=O)[O-])cc1)O[CH]CBr; 367.1
carboxy: CC(CBr)OC(=O)CC(=O)O; [CH3] + O=C(O)CC(=O)O[CH]CBr; 367.1
trifluoromethyl: CC(CBr)OC(=O)CC(F)(F)F; [CH3] + O=C(CC(F)(F)F)O[CH]CBr; 367.5
4-chlorophenyl: CC(CBr)OC(=O)Cc1ccc(Cl)cc1; [CH3] + O=C(Cc1ccc(Cl)cc1)O[CH]CBr; 366.4
cyanomethyl: CC(CBr)OC(=O)CCC#N; [CH3] + N#CCCC(=O)O[CH]CBr; 365.0